Computed electron affinities of radicals (isolated molecules, 298.15 K, machine-learned potential, ±2 kJ/mol)

radical: anion | electron affinity (kJ/mol)
- C=CC1CN(C([NH])=O)CCO1: C=CC1CN(C([NH-])=O)CCO1 | 274.2